Electron affinities of radicals, computed (isolated molecules, 298.15 K, from a machine-learned potential, ±1.9 kJ/mol):

radical	anion	electron affinity (kJ/mol)
[NH]CC=CP	[NH-]CC=CP	105
[C]#CCCCOC(C)=O	[C-]#CCCCOC(C)=O	294
C#CCCCOC([CH2])=O	C#CCCCOC([CH2-])=O	181
[NH]CC1C=CC=CC=C1	[NH-]CC1C=CC=CC=C1	105
C[N]S(=O)(=O)CC#N	C[N-]S(=O)(=O)CC#N	335
CNS(=O)(=O)[CH]C#N	CNS(=O)(=O)[CH-]C#N	300
C=CCC[C](C=C)C=O	C=CCC[C-](C=C)C=O	186
[O]c1cc(F)n[nH]1	[O-]c1cc(F)n[nH]1	243
OC1=CC(F)=N[N]1	Oc1cc(F)n[n-]1	275
Cc1coc(CC[O])n1	Cc1coc(CC[O-])n1	202
COC1=CN=N[N]1	COc1cnn[n-]1	281